Calculated positions (Å), a relaxed molecule. Atoms in the order of the SMILES, hydrogens last

## COC(=N)CCCl

Double bond: C3=N4

atom x y z
C1 1.482 -0.423 1.778
O2 0.534 0.264 0.961
C3 -0.271 -0.526 0.229
N4 -0.199 -1.789 0.300
C5 -1.206 0.307 -0.604
C6 -0.479 1.299 -1.491
Cl7 0.551 0.456 -2.682
H8 2.047 0.353 2.282
H9 0.971 -1.059 2.496
H10 2.131 -1.040 1.163
H11 -0.869 -2.211 -0.331
H12 -1.832 -0.348 -1.206
H13 -1.851 0.875 0.070
H14 -1.182 1.902 -2.058
H15 0.173 1.941 -0.909